Bonds broken and formed, computed (isolated molecules, 298.15 K, bond dissociation enthalpies in kcal/mol, ±0.5 kcal/mol)

N#CCn1ccnn1 + hydrogen bromide (Br) → N#CCBr + c1c[nH]nn1
Broken: C-N in N#CCn1ccnn1 82.0, Br-H in hydrogen bromide (Br) 87.2
Formed: C-Br in N#CCBr 58.0, N-H in c1c[nH]nn1 108.4
ΔH = 169.2 - 166.4 = 2.8 kcal/mol

On1ccnn1 + hydrogen chloride (Cl) → On1cc(Cl)nn1 + hydrogen ([H][H])
Broken: C-H in On1ccnn1 119.3, Cl-H in hydrogen chloride (Cl) 103.0
Formed: C-Cl in On1cc(Cl)nn1 99.8, H-H in hydrogen ([H][H]) 104.1
ΔH = 222.3 - 203.9 = 18.4 kcal/mol